**Calculated proton affinities (isolated molecules, 298.15 K, machine-learned potential, ±0.6 kcal/mol)**

CC(=O)Nc1ccnc(CO)c1

ion formed: atom | proton affinity (kcal/mol)
CC(=O)Nc1cc[nH+]c(CO)c1: N | 234.4
CC(=[OH+])Nc1ccnc(CO)c1: O | 208.5

Nc1ccc(C=C(C=O)C2CC2)cc1

Nc1ccc(C=C(C=[OH+])C2CC2)cc1: O | 223.4
[NH3+]c1ccc(C=C(C=O)C2CC2)cc1: N | 207.4

C#CC1CC(=O)N(C(F)(F)F)C1

C#CC1CC(=[OH+])N(C(F)(F)F)C1: O | 199.8

CC(=O)Nc1ccc2ccc(N(C)C)nc2c1

CC(=O)Nc1ccc2ccc(N(C)C)[nH+]c2c1: N | 242.8
CC(=O)Nc1ccc2ccc([NH+](C)C)nc2c1: N | 227.8
CC(=[OH+])Nc1ccc2ccc(N(C)C)nc2c1: O | 221.7

C=Cc1nc(N(C)C)cc(C(F)(F)F)n1

C=Cc1nc(N(C)C)cc(C(F)(F)F)[nH+]1: N | 227.9
C=Cc1nc(C(F)(F)F)cc(N(C)C)[nH+]1: N | 221.6
C=Cc1nc([NH+](C)C)cc(C(F)(F)F)n1: N | 208.8

CC(=O)Oc1ccc2ccc(S(C)(=O)=O)cc2n1

CC(=O)Oc1ccc2ccc(S(C)(=O)=O)cc2[nH+]1: N | 223.9
CC(=O)Oc1ccc2ccc(S(C)(=O)=[OH+])cc2n1: O | 199.1

CN(CS(C)(=O)=O)c1ccccn1

CN(CS(C)(=O)=O)c1cccc[nH+]1: N | 230.5
C[NH+](CS(C)(=O)=O)c1ccccn1: N | 213.9

Nc1ccc(COS(=O)(=O)O)cc1

[NH3+]c1ccc(COS(=O)(=O)O)cc1: N | 206.1
Nc1ccc(COS(=O)(O)=[OH+])cc1: O | 192.4

OCc1cncc(Br)c1

OCc1c[nH+]cc(Br)c1: N | 221.9
[OH2+]Cc1cncc(Br)c1: O | 182.6